Tautomeric equilibria, computed (gas phase, 298.15 K, from a machine-learned potential, ±0.03 eV)

tautomer A: tautomer B | ΔH (A to B) (eV) | ΔG (A to B) (eV)
NC=CC=Cc1ccccc1: N=CCC=Cc1ccccc1 | 0.189 | 0.182
Nc1ccc(C=CC=Cc2ccco2)cc1: N=C1C=CC(=CCC=Cc2ccco2)C=C1 | 1.047 | 1.056
O=C(O)CC=CC=Cc1ccc([N+](=O)[O-])cc1: O=C(O)C=CC=CCc1ccc([N+](=O)[O-])cc1 | 0.058 | 0.071
O=C(O)CC=CC=Cc1ccc([N+](=O)[O-])cc1: O=[N+]([O-])c1ccc(C=CC=CC=C(O)O)cc1 | 0.797 | 0.795